Conformers of COc1ccc(/C=C/C=C\C=C/O)cc1 (computed, isolated molecules, atoms numbered as in the SMILES, hydrogens last, ±0.4 kJ/mol)

conformer	shape	relative energy (kJ/mol)
1	C1-O2-C3-C4 179°; C5-C6-C7-C8 11°; C7-C8-C9-C10 175°; C9-C10-C11-C12 -49°; C11-C12-O13-H27 0°	0.0
2	C1-O2-C3-C4 179°; C5-C6-C7-C8 -2°; C7-C8-C9-C10 -180°; C9-C10-C11-C12 178°; C11-C12-O13-H27 0°	0.1
3	C1-O2-C3-C4 -1°; C5-C6-C7-C8 12°; C7-C8-C9-C10 174°; C9-C10-C11-C12 -49°; C11-C12-O13-H27 0°	0.5
4	C1-O2-C3-C4 1°; C5-C6-C7-C8 -4°; C7-C8-C9-C10 180°; C9-C10-C11-C12 179°; C11-C12-O13-H27 -1°	0.9
5	C1-O2-C3-C4 0°; C5-C6-C7-C8 -178°; C7-C8-C9-C10 -179°; C9-C10-C11-C12 179°; C11-C12-O13-H27 180°	2.3